## Geometry and vibrations, computed (gas phase, Å, at the energy minimum)

### O/N=C(/N=C/c1cc[nH]c1)[C@@H]1CO1, C8H9N3O2

22
O/N=C(/N=C/c1cc[nH]c1)[C@@H]1CO1
C -1.05 -2.85 0.40
H -2.36 -0.21 -1.09
H 2.66 1.96 3.15
C 0.13 -0.64 0.46
C 1.08 2.84 -1.45
H 0.93 -1.08 1.06
H -0.38 -3.48 0.96
C -2.87 -2.32 -0.79
H 2.72 2.83 0.02
C 1.87 2.28 -0.35
O 2.00 1.78 -1.68
C -2.13 -1.18 -0.68
H -2.54 -4.27 -0.05
O 2.59 2.12 2.20
N 1.54 1.25 1.85
N 0.17 0.59 0.12
C 1.23 1.35 0.61
H -3.81 -2.50 -1.28
N -2.21 -3.33 -0.13
C -0.96 -1.51 0.08
H 0.04 2.56 -1.53
H 1.37 3.80 -1.86

Vibrational wavenumbers, cm⁻¹: 40, 60, 76, 83, 134, 186, 212, 278, 310, 329, 366, 395, 437, 506, 579, 620, 638, 651, 694, 725, 745, 804, 848, 864, 881, 903, 926, 976, 982, 1005, 1025, 1076, 1095, 1108, 1154, 1166, 1180, 1269, 1279, 1299, 1322, 1364, 1423, 1427, 1441, 1472, 1514, 1542, 1598, 1670, 1687, 3065, 3120, 3213, 3226, 3264, 3266, 3282, 3691, 3854
Zero-point energy: 445 kJ/mol
Entropy at 298.15 K (vibrations below 60 cm^-1 counted as 60): 457.0 J/(mol K)
Rotational constants (GHz): 1.658, 0.386, 0.331

### O/N=C(\NO)c1ncnc([C@@H](COC(F)(F)F)c2ccccc2)n1, C13H12F3N5O3

36
O/N=C(\NO)c1ncnc([C@@H](COC(F)(F)F)c2ccccc2)n1
H 0.80 0.05 1.65
H 1.32 3.74 -0.80
O -2.22 -2.48 1.75
N -0.94 -0.62 -0.09
C -0.93 0.68 -0.39
H 4.60 1.75 -2.70
O -1.90 -4.92 -1.11
C 3.21 0.49 -1.66
O -0.75 1.18 2.45
N -1.74 1.27 -1.28
H 3.38 3.84 -2.14
C -0.68 0.59 3.65
C -2.58 0.44 -1.88
C 0.10 1.56 0.27
N -1.97 -3.58 -1.52
C 2.05 0.43 -0.90
F -1.81 0.81 4.29
F 0.33 1.05 4.40
C -1.83 -2.81 -0.51
C 1.85 2.83 -1.03
H -2.07 -5.39 -1.92
H -3.26 0.87 -2.61
C 1.36 1.61 -0.58
H -1.52 -1.99 2.19
H 1.66 -0.52 -0.57
N -1.52 -3.23 0.77
F -0.50 -0.74 3.56
C 3.70 1.71 -2.11
N -2.67 -0.88 -1.69
H 1.22 1.73 2.10
C 3.01 2.88 -1.79
H -1.78 -4.20 0.90
C 0.46 1.09 1.66
H -0.32 2.56 0.32
C -1.82 -1.35 -0.78
H 3.73 -0.42 -1.91

Vibrational wavenumbers, cm⁻¹: 21, 29, 35, 40, 54, 58, 70, 94, 104, 133, 161, 176, 200, 230, 231, 232, 256, 273, 287, 340, 384, 403, 411, 425, 436, 441, 451, 475, 519, 541, 576, 617, 625, 631, 643, 664, 691, 713, 719, 741, 770, 785, 831, 844, 863, 869, 903, 918, 937, 980, 993, 1008, 1010, 1016, 1019, 1045, 1053, 1072, 1080, 1101, 1132, 1160, 1168, 1175, 1203, 1214, 1238, 1250, 1258, 1283, 1296, 1324, 1338, 1344, 1352, 1369, 1389, 1416, 1442, 1454, 1474, 1490, 1511, 1520, 1532, 1589, 1601, 1633, 1652, 1690, 3076, 3092, 3141, 3176, 3178, 3190, 3195, 3199, 3210, 3557, 3811, 3850
Zero-point energy: 684 kJ/mol
Entropy at 298.15 K (vibrations below 60 cm^-1 counted as 60): 639.5 J/(mol K)
Rotational constants (GHz): 0.241, 0.198, 0.134

### O/N=C(\O)[C@@H]1CNCO1, C4H8N2O3

17
O/N=C(\O)[C@@H]1CNCO1
C 0.66 0.27 -0.08
O 1.05 -0.57 1.00
O -1.60 0.45 0.69
N 0.85 -2.01 -0.78
C 0.69 -1.91 0.64
H 1.84 -2.05 -0.99
H -0.74 -0.79 -1.37
H -2.27 1.11 0.92
H -0.35 -2.09 0.91
O -1.66 2.96 0.58
C 0.33 -0.72 -1.24
H 0.79 -0.42 -2.18
C -0.51 1.12 0.30
H -1.48 3.90 0.54
H 1.49 0.93 -0.32
H 1.34 -2.59 1.18
N -0.42 2.39 0.21

Vibrational wavenumbers, cm⁻¹: 59, 71, 166, 237, 275, 317, 327, 391, 404, 554, 658, 710, 721, 739, 871, 896, 929, 947, 976, 992, 1031, 1076, 1136, 1152, 1234, 1243, 1299, 1326, 1332, 1346, 1365, 1398, 1480, 1488, 1506, 1536, 1729, 3052, 3081, 3098, 3146, 3148, 3512, 3745, 3867
Zero-point energy: 362 kJ/mol
Entropy at 298.15 K (vibrations below 60 cm^-1 counted as 60): 382.3 J/(mol K)
Rotational constants (GHz): 4.324, 0.961, 0.940

### O/N=C(\O)N1CCCC[C@@H](C(F)F)C1, C8H14F2N2O2

28
O/N=C(\O)N1CCCC[C@@H](C(F)F)C1
H 1.44 -2.03 0.22
C -1.39 0.44 0.12
C -0.22 -0.51 -1.75
O 0.63 0.53 -3.49
N -0.06 0.67 -2.24
H 1.49 0.40 0.27
H -0.76 -2.79 -0.54
H 0.64 -2.96 1.48
H 0.35 1.31 -3.97
C 0.95 0.52 1.21
N -0.88 -0.71 -0.59
H 0.62 -1.33 -3.18
H -1.88 1.10 -0.59
H 0.40 2.53 -0.65
H -2.17 0.06 0.79
F 0.68 3.35 1.15
C 0.81 -0.85 1.90
H -0.01 -0.82 2.62
C -0.37 1.25 0.96
H 1.72 -1.04 2.47
C -0.70 -1.95 0.15
C -0.09 2.59 0.32
C 0.61 -2.01 0.93
F -1.26 3.27 0.15
H -1.54 -2.03 0.84
H -0.83 1.48 1.92
O 0.23 -1.63 -2.34
H 1.56 1.17 1.84

Vibrational wavenumbers, cm⁻¹: 40, 68, 77, 93, 147, 172, 179, 227, 236, 258, 292, 319, 380, 382, 412, 420, 464, 498, 539, 563, 596, 608, 670, 720, 788, 823, 857, 881, 924, 930, 943, 991, 1012, 1064, 1081, 1094, 1109, 1127, 1154, 1174, 1213, 1240, 1252, 1274, 1282, 1309, 1318, 1353, 1359, 1374, 1389, 1390, 1398, 1405, 1407, 1424, 1445, 1486, 1489, 1491, 1501, 1506, 1564, 1707, 3016, 3030, 3030, 3040, 3052, 3072, 3074, 3081, 3099, 3123, 3126, 3142, 3699, 3864
Zero-point energy: 612 kJ/mol
Entropy at 298.15 K (vibrations below 60 cm^-1 counted as 60): 483.8 J/(mol K)
Rotational constants (GHz): 0.832, 0.574, 0.412

### O/N=C(/O)c1c[nH]c(F)n1, C4H4FN3O2

14
O/N=C(/O)c1c[nH]c(F)n1
O -1.09 2.13 0.99
H 0.64 -0.87 -1.65
N -0.73 2.04 -1.21
C -0.64 1.45 -0.08
H -0.95 1.56 1.76
F 0.63 -2.25 2.53
O -0.22 1.22 -2.24
H 1.23 -2.74 0.03
C 0.46 -0.83 -0.60
N -0.10 -0.29 1.53
C -0.09 0.13 0.20
H -0.35 1.78 -3.01
N 0.79 -1.86 0.26
C 0.43 -1.46 1.49

Vibrational wavenumbers, cm⁻¹: 73, 160, 187, 266, 288, 336, 361, 424, 482, 517, 543, 588, 599, 663, 683, 732, 744, 794, 960, 1006, 1056, 1109, 1184, 1270, 1317, 1378, 1399, 1421, 1528, 1608, 1646, 1741, 3331, 3676, 3722, 3857
Zero-point energy: 249 kJ/mol
Entropy at 298.15 K (vibrations below 60 cm^-1 counted as 60): 378.0 J/(mol K)
Rotational constants (GHz): 2.993, 0.894, 0.689